Calculated isomers (gas phase, 298.15 K):

C10H11NO3 (±0.01 eV):

isomer,ΔH relative to the lowest isomer listed (eV)
CC(=O)O/C=C(\O)Cc1ccncc1,0.000
CC(=O)O/C=C(/O)Cc1ccncc1,0.141

C13H18O (±0.03 eV):

isomer,ΔH relative to the lowest isomer listed (eV)
Cc1cccc(C(=O)CC(C)(C)C)c1,0.000
CCC(=O)c1cccc(C(C)(C)C)c1,0.015
CC(C)(C)[C@@H](C=O)Cc1ccccc1,0.428
CO[C@@H]1CCC[C@@H](c2ccccc2)C1,0.526
C/C(=C/C(C)(C)C)Oc1ccccc1,0.956
Cc1ccc([C@@H]2CC[C@H]2CCO)cc1,1.018
C=C[C@@H](CCCO)Cc1ccccc1,1.081
OCC[C@@H]1CC[C@H]1Cc1ccccc1,1.134

C16H24ClNO3S (±0.04 eV):

isomer,ΔH relative to the lowest isomer listed (eV)
CCC(=O)c1cccc([C@@](CCl)(CS(C)(=O)=O)[C@H](C)NC)c1,0.000
CCO[C@@H](Cc1cc(CO)ccc1Cl)[C@]1(NO)CCCSC1,1.384

C4H7N5O (±0.009 eV):

isomer,ΔH relative to the lowest isomer listed (eV)
NCc1n[nH]c(/C=N\O)n1,0.000
NCc1n[nH]c(/C=N/O)n1,0.048

C14H13F3OS2 (±0.013 eV):

isomer,ΔH relative to the lowest isomer listed (eV)
O[C@@H](c1ccc(C(F)(F)F)c2c1SCC2)[C@@H]1C[C@@H]2S[C@H]12,0.000
O[C@@H](c1ccc(C(F)(F)F)c2c1SCC2)[C@@H]1C[C@H]2S[C@@H]12,0.041

C10H14O2 (±0.02 eV):

isomer,ΔH relative to the lowest isomer listed (eV)
C=C[C@@H]1CCC(=O)[C@@H](C(C)=O)C1,0.000
C=C[C@@H](C#CC)O/C=C\CCO,2.978

C15H20N4O3S (±0.014 eV):

isomer,ΔH relative to the lowest isomer listed (eV)
CCOc1nccc(Sc2nnco2)c1C[C@@H]1C[C@@H](CN)[C@H]1O,0.000
CCOc1nccc(Sc2nnco2)c1C[C@@H]1C[C@H](CN)[C@H]1O,0.011
CCOc1nccc(Sc2nnco2)c1C[C@@H]1C[C@H](CN)[C@@H]1O,0.021
CCOc1nccc(Sc2nnco2)c1C[C@@H]1C[C@@H](CN)[C@@H]1O,0.151

C15H10ClNO (±0.03 eV):

isomer,ΔH relative to the lowest isomer listed (eV)
Clc1ccc(-c2ccc(-c3ccncc3)o2)cc1,0.000
Clc1ccc(-c2cc(-c3ccccc3)no2)cc1,0.701